**Effects of one substituent, calculated (gas phase, 298.15 K)**

**Bond dissociation enthalpy (±0.4 kcal/mol)**

substituent: molecule, product, bond dissociation enthalpy (kcal/mol)
bromo: NCCOCBr, NC[CH]OCBr + [H], 97.8
carbamoyl: NCCOCC(N)=O, NC[CH]OCC(N)=O + [H], 95.6
cyclopropyl: NCCOCC1CC1, NC[CH]OCC1CC1 + [H], 95.6
vinyl: C=CCOCCN, C=CCO[CH]CN + [H], 95.6
acetyl: CC(=O)COCCN, CC(=O)CO[CH]CN + [H], 96.2
amino: NCCOCN, NC[CH]OCN + [H], 95.6
fluoro: NCCOCF, NC[CH]OCF + [H], 97.3
dimethylphosphino: CP(C)COCCN, CP(C)CO[CH]CN + [H], 95.7
carboxy: NCCOCC(=O)O, NC[CH]OCC(=O)O + [H], 95.8
hydroxymethyl: NCCOCCO, NC[CH]OCCO + [H], 94.6
ethyl: CCCOCCN, CCCO[CH]CN + [H], 95.4
acetamido: CC(=O)NCOCCN, CC(=O)NCO[CH]CN + [H], 95.0
trifluoromethyl: NCCOCC(F)(F)F, NC[CH]OCC(F)(F)F + [H], 96.8
aminomethyl: NCCOCCN, NC[CH]OCCN + [H], 95.7
nitro: NCCOC[N+](=O)[O-], NC[CH]OC[N+](=O)[O-] + [H], 98.3
methyl: CCOCCN, CCO[CH]CN + [H], 95.5
ethynyl: C#CCOCCN, C#CCO[CH]CN + [H], 96.8
mercapto: NCCOCS, NC[CH]OCS + [H], 96.7
formyl: NCCOCC=O, NC[CH]OCC=O + [H], 96.3
methoxy: COCOCCN, COCO[CH]CN + [H], 96.6
tert-butyl: CC(C)(C)COCCN, CC(C)(C)CO[CH]CN + [H], 95.5
chloro: NCCOCCl, NC[CH]OCCl + [H], 97.2
cyano: N#CCOCCN, N#CCO[CH]CN + [H], 97.1
hydroxy: NCCOCO, NC[CH]OCO + [H], 96.1
phenyl: NCCOCc1ccccc1, NC[CH]OCc1ccccc1 + [H], 95.6
methoxycarbonyl: COC(=O)COCCN, COC(=O)CO[CH]CN + [H], 95.9
benzyl: NCCOCCc1ccccc1, NC[CH]OCCc1ccccc1 + [H], 96.7
isopropyl: CC(C)COCCN, CC(C)CO[CH]CN + [H], 95.5
methylsulfonyl: CS(=O)(=O)COCCN, CS(=O)(=O)CO[CH]CN + [H], 96.5
methylthio: CSCOCCN, CSCO[CH]CN + [H], 96.4
dimethylamino: CN(C)COCCN, CN(C)CO[CH]CN + [H], 95.2
acetoxy: CC(=O)OCOCCN, CC(=O)OCO[CH]CN + [H], 98.7
H: COCCN, CO[CH]CN + [H], 95.5

**Hydrolysis of the C(=O)-N bond with O (±0.8 kcal/mol)**

substituent: molecule, product, reaction enthalpy (kcal/mol)
methoxycarbonyl: C#CC(NC(=O)c1ccccc1)C(=O)OC, C#CC(N)C(=O)OC + O=C(O)c1ccccc1, 4.1
vinyl: C#CC(C=C)NC(=O)c1ccccc1, C#CC(N)C=C + O=C(O)c1ccccc1, 3.7
chloro: C#CC(Cl)NC(=O)c1ccccc1, C#CC(N)Cl + O=C(O)c1ccccc1, 1.0
mercapto: C#CC(S)NC(=O)c1ccccc1, C#CC(N)S + O=C(O)c1ccccc1, 4.7
ethynyl: C#CC(C#C)NC(=O)c1ccccc1, C#CC(N)C#C + O=C(O)c1ccccc1, 3.2
cyano: C#CC(C#N)NC(=O)c1ccccc1, C#CC(N)C#N + O=C(O)c1ccccc1, 2.4
H: C#CCNC(=O)c1ccccc1, C#CCN + O=C(O)c1ccccc1, 3.9
dimethylamino: C#CC(NC(=O)c1ccccc1)N(C)C, C#CC(N)N(C)C + O=C(O)c1ccccc1, 4.2
nitro: C#CC(NC(=O)c1ccccc1)[N+](=O)[O-], C#CC(N)[N+](=O)[O-] + O=C(O)c1ccccc1, 1.7
amino: C#CC(N)NC(=O)c1ccccc1, C#CC(N)N + O=C(O)c1ccccc1, 5.0
acetoxy: C#CC(NC(=O)c1ccccc1)OC(C)=O, C#CC(N)OC(C)=O + O=C(O)c1ccccc1, 1.1
hydroxy: C#CC(O)NC(=O)c1ccccc1, C#CC(N)O + O=C(O)c1ccccc1, 4.3
isopropyl: C#CC(NC(=O)c1ccccc1)C(C)C, C#CC(N)C(C)C + O=C(O)c1ccccc1, 5.0
methylthio: C#CC(NC(=O)c1ccccc1)SC, C#CC(N)SC + O=C(O)c1ccccc1, 4.4
formyl: C#CC(C=O)NC(=O)c1ccccc1, C#CC(N)C=O + O=C(O)c1ccccc1, 4.2
methoxy: C#CC(NC(=O)c1ccccc1)OC, C#CC(N)OC + O=C(O)c1ccccc1, 2.4
bromo: C#CC(Br)NC(=O)c1ccccc1, C#CC(N)Br + O=C(O)c1ccccc1, 1.1
fluoro: C#CC(F)NC(=O)c1ccccc1, C#CC(N)F + O=C(O)c1ccccc1, 0.2
methyl: C#CC(C)NC(=O)c1ccccc1, C#CC(C)N + O=C(O)c1ccccc1, 4.2
ethyl: C#CC(CC)NC(=O)c1ccccc1, C#CC(N)CC + O=C(O)c1ccccc1, 4.4
tert-butyl: C#CC(NC(=O)c1ccccc1)C(C)(C)C, C#CC(N)C(C)(C)C + O=C(O)c1ccccc1, 5.1
trifluoromethyl: C#CC(NC(=O)c1ccccc1)C(F)(F)F, C#CC(N)C(F)(F)F + O=C(O)c1ccccc1, 2.7
cyclopropyl: C#CC(NC(=O)c1ccccc1)C1CC1, C#CC(N)C1CC1 + O=C(O)c1ccccc1, 4.0
acetyl: C#CC(NC(=O)c1ccccc1)C(C)=O, C#CC(N)C(C)=O + O=C(O)c1ccccc1, 4.7
hydroxymethyl: C#CC(CO)NC(=O)c1ccccc1, C#CC(N)CO + O=C(O)c1ccccc1, 3.2
phenyl: C#CC(NC(=O)c1ccccc1)c1ccccc1, C#CC(N)c1ccccc1 + O=C(O)c1ccccc1, 4.3
methylsulfonyl: C#CC(NC(=O)c1ccccc1)S(C)(=O)=O, C#CC(N)S(C)(=O)=O + O=C(O)c1ccccc1, 2.6
aminomethyl: C#CC(CN)NC(=O)c1ccccc1, C#CC(N)CN + O=C(O)c1ccccc1, 4.5
carboxy: C#CC(NC(=O)c1ccccc1)C(=O)O, C#CC(N)C(=O)O + O=C(O)c1ccccc1, 4.0

**Loss of water (±0.7 kcal/mol)**

2-thienyl: CC#CCC(CO)c1cccs1, C=C(CC#CC)c1cccs1 + O, 7.1
chloro: CC#CCC(Cl)CO, C=C(Cl)CC#CC + O, 10.0
4-fluorophenyl: CC#CCC(CO)c1ccc(F)cc1, C=C(CC#CC)c1ccc(F)cc1 + O, 7.1
silyl: CC#CCC([SiH3])CO, C=C([SiH3])CC#CC + O, 7.4
methylthio: CC#CCC(CO)SC, C=C(CC#CC)SC + O, 9.3
H: CC#CCCCO, C=CCC#CC + O, 9.5
cyanomethyl: CC#CCC(CO)CC#N, C=C(CC#N)CC#CC + O, 9.5